**Reaction energies, computed (gas phase, 298.15 K, ±0.02 eV)**

reaction: type; reaction enthalpy (eV)
CC=C=COC(F)(F)F + [H][H] = CCC=COC(F)(F)F: hydrogenation of the C=C bond; -1.888
CC=C=COC(F)(F)F + Br = CCC(Br)=COC(F)(F)F: addition of hydrogen bromide to the C=C bond; -1.272
CC=C=COC(F)(F)F + ClCl = FC(F)(F)OC=C=CCCl + Cl: chlorination of a saturated carbon; -1.134
CC=C=COC(F)(F)F + Cl = CC=CC(Cl)OC(F)(F)F: addition of hydrogen chloride to the C=C bond; -1.226
CC=C=CP(C)C + O = CC=C(O)CP(C)C: addition of water to the C=C bond; -1.079
CC=C=CP(C)C + Br = CCC(Br)=CP(C)C: addition of hydrogen bromide to the C=C bond; -1.132
CC=C=CP(C)C + BrBr = CC(Br)C(Br)=CP(C)C: addition of bromine to the C=C bond; -1.642
CC=C=CP(C)C + ClCl = CP(C)C=C=CCCl + Cl: chlorination of a saturated carbon; -1.211
CC=C=CSC + [H][H] = CC=CCSC: hydrogenation of the C=C bond; -1.709
CC=C=CSC + OO = CC=C=CS(C)=O + O: oxidation of the sulfur atom with hydrogen peroxide; -2.138
CC=C=CSC + C = C=C=CSC + CC: exchange of groups with methane; 0.205
CC=C=CSC + Cl = CC=C(Cl)CSC: addition of hydrogen chloride to the C=C bond; -1.119
CC=C=C[SiH3] + BrBr = CC(Br)C(Br)=C[SiH3]: addition of bromine to the C=C bond; -1.589
CC=C=C[SiH3] + Cl = CCC(Cl)=C[SiH3]: addition of hydrogen chloride to the C=C bond; -1.082
CC=C=C[SiH3] + C=CC=C = CC=C1CC=CCC1[SiH3]: Diels-Alder reaction with 1,3-butadiene; -2.000
CC=C=C[SiH3] + C=CC=C = CC1CC=CCC1=C[SiH3]: Diels-Alder reaction with 1,3-butadiene; -2.092